Computed effects of one substituent (gas phase, 298.15 K, from a machine-learned potential, ±0.02 eV)

Bond dissociation enthalpy:

| substituent | molecule | product | bond dissociation enthalpy (eV) |
| --- | --- | --- | --- |
| tert-butyl | CC(C)(C)C(CC=O)CC(=O)O | CC(C)(C)[CH]CC(=O)O + [CH2]C=O | 3.445 |
| cyclopropyl | O=CCC(CC(=O)O)C1CC1 | [CH2]C=O + O=C(O)C[CH]C1CC1 | 3.518 |
| carboxymethyl | O=CCC(CC(=O)O)CC(=O)O | [CH2]C=O + O=C(O)C[CH]CC(=O)O | 3.521 |
| 2-oxopropyl | CC(=O)CC(CC=O)CC(=O)O | CC(=O)C[CH]CC(=O)O + [CH2]C=O | 3.569 |
| trifluoromethyl | O=CCC(CC(=O)O)C(F)(F)F | [CH2]C=O + O=C(O)C[CH]C(F)(F)F | 3.600 |
| H | O=CCCCC(=O)O | [CH2]C=O + [CH2]CC(=O)O | 3.627 |

| substituent | molecule | product | bond dissociation enthalpy (eV) |
| --- | --- | --- | --- |
| acetamido | CC(=O)Nc1cccc(CCC(C)C)c1 | CC(=O)Nc1cccc([CH]CC(C)C)c1 + [H] | 3.785 |
| methoxy | COc1cccc(CCC(C)C)c1 | COc1cccc([CH]CC(C)C)c1 + [H] | 3.785 |
| methyl | Cc1cccc(CCC(C)C)c1 | Cc1cccc([CH]CC(C)C)c1 + [H] | 3.790 |
| aminomethyl | CC(C)CCc1cccc(CN)c1 | CC(C)C[CH]c1cccc(CN)c1 + [H] | 3.791 |
| hydroxy | CC(C)CCc1cccc(O)c1 | CC(C)C[CH]c1cccc(O)c1 + [H] | 3.793 |
| chloro | CC(C)CCc1cccc(Cl)c1 | CC(C)C[CH]c1cccc(Cl)c1 + [H] | 3.794 |
| ethyl | CCc1cccc(CCC(C)C)c1 | CCc1cccc([CH]CC(C)C)c1 + [H] | 3.795 |
| nitro | CC(C)CCc1cccc([N+](=O)[O-])c1 | CC(C)C[CH]c1cccc([N+](=O)[O-])c1 + [H] | 3.796 |
| vinyl | C=Cc1cccc(CCC(C)C)c1 | C=Cc1cccc([CH]CC(C)C)c1 + [H] | 3.797 |
| amino | CC(C)CCc1cccc(N)c1 | CC(C)C[CH]c1cccc(N)c1 + [H] | 3.798 |
| mercapto | CC(C)CCc1cccc(S)c1 | CC(C)C[CH]c1cccc(S)c1 + [H] | 3.802 |
| trifluoromethyl | CC(C)CCc1cccc(C(F)(F)F)c1 | CC(C)C[CH]c1cccc(C(F)(F)F)c1 + [H] | 3.803 |
| acetyl | CC(=O)c1cccc(CCC(C)C)c1 | CC(=O)c1cccc([CH]CC(C)C)c1 + [H] | 3.805 |
| cyano | CC(C)CCc1cccc(C#N)c1 | CC(C)C[CH]c1cccc(C#N)c1 + [H] | 3.806 |
| isopropyl | CC(C)CCc1cccc(C(C)C)c1 | CC(C)C[CH]c1cccc(C(C)C)c1 + [H] | 3.806 |
| ethynyl | C#Cc1cccc(CCC(C)C)c1 | C#Cc1cccc([CH]CC(C)C)c1 + [H] | 3.809 |
| phenyl | CC(C)CCc1cccc(-c2ccccc2)c1 | CC(C)C[CH]c1cccc(-c2ccccc2)c1 + [H] | 3.813 |
| carbamoyl | CC(C)CCc1cccc(C(N)=O)c1 | CC(C)C[CH]c1cccc(C(N)=O)c1 + [H] | 3.818 |
| bromo | CC(C)CCc1cccc(Br)c1 | CC(C)C[CH]c1cccc(Br)c1 + [H] | 3.820 |
| benzyl | CC(C)CCc1cccc(Cc2ccccc2)c1 | CC(C)C[CH]c1cccc(Cc2ccccc2)c1 + [H] | 3.857 |

Deprotonation enthalpy:

| substituent | molecule | product | deprotonation enthalpy (eV) |
| --- | --- | --- | --- |
| hydroxymethyl | CCCC(O)CCO | CCCC([O-])CCO | 15.500 |
| nitro | CCCC(O)C[N+](=O)[O-] | CCCC([O-])C[N+](=O)[O-] | 15.529 |
| cyano | CCCC(O)CC#N | CCCC([O-])CC#N | 15.591 |
| hydroxy | CCCC(O)CO | CCCC([O-])CO | 15.678 |
| bromo | CCCC(O)CBr | CCCC([O-])CBr | 15.707 |
| methylsulfonyloxy | CCCC(O)COS(C)(=O)=O | CCCC([O-])COS(C)(=O)=O | 15.719 |
| acetyl | CCCC(O)CC(C)=O | CCCC([O-])CC(C)=O | 15.795 |
| chloro | CCCC(O)CCl | CCCC([O-])CCl | 15.796 |
| azidocarbonyl | CCCC(O)CC(=O)N=[N+]=[N-] | CCCC([O-])CC(=O)N=[N+]=[N-] | 15.797 |
| trifluoromethyl | CCCC(O)CC(F)(F)F | CCCC([O-])CC(F)(F)F | 15.841 |
| diazomethyl | CCCC(O)CC=[N+]=[N-] | CCCC([O-])CC=[N+]=[N-] | 15.900 |
| acetoxy | CCCC(O)COC(C)=O | CCCC([O-])COC(C)=O | 15.934 |
| fluoro | CCCC(O)CF | CCCC([O-])CF | 15.958 |
| phenyl | CCCC(O)Cc1ccccc1 | CCCC([O-])Cc1ccccc1 | 15.967 |
| methylthio | CCCC(O)CSC | CCCC([O-])CSC | 15.999 |
| isopropyl | CCCC(O)CC(C)C | CCCC([O-])CC(C)C | 16.072 |
| amino | CCCC(O)CN | CCCC([O-])CN | 16.106 |
| ethyl | CCCC(O)CCC | CCCC([O-])CCC | 16.139 |
| cyclopropyl | CCCC(O)CC1CC1 | CCCC([O-])CC1CC1 | 16.155 |
| methyl | CCCC(O)CC | CCCC([O-])CC | 16.161 |